Enthalpies of isomers (calculated, isolated molecules, 298.15 K)

C4H6FNO2 (±0.016 eV):

isomer: ΔH relative to the lowest isomer listed (eV)
CC(=O)N[C@H]1O[C@H]1F: 0.746
C=CN(CF)C(=O)O: 0.000
N=C(CF)OCC=O: 1.017
COC(=O)C/N=C\F: 0.559

C7H15N3O (±0.02 eV):

CC(=O)N1CCN(CN)CC1: 0.400
CC(=O)NN1CCN(C)CC1: 1.271
CN(C)[C@H]1CCN(C(N)=O)C1: 0.133
CC(=O)N[C@H]1CCN(CN)C1: 0.236
CCN1CCN(C(N)=O)CC1: 0.000
CC(=O)NN1CC[C@H](CN)C1: 1.092
CN(C)N1CCN(C=O)CC1: 1.713
CN(C)N1CC[C@H](C(N)=O)C1: 1.246

C12H17N4O5P (±0.014 eV):

CCO[C@]1(Oc2nccnn2)[C@@H](CO)OO[C@H]1[P@@](C)CC#N: 0.030
CCO[C@]1(Oc2nccnn2)[C@H](CO)OO[C@@H]1[P@](C)CC#N: 0.045
CCO[C@@]1(Oc2nccnn2)[C@H]([P@](C)CC#N)OO[C@H]1CO: 0.000
CCO[C@]1(Oc2nccnn2)[C@H](CO)OO[C@@H]1[P@@](C)CC#N: 0.037

C5H5F3OS (±0.02 eV):

FC(F)(F)O/C=C\C=C\S: 0.654
O=C(/C=C\S)CC(F)(F)F: 0.000
C#CCSCOC(F)(F)F: 1.593

C12H16N2O2 (±0.03 eV):

Nc1ccc([C@@H]2CC[C@@H]([N+](=O)[O-])CC2)cc1: 0.000
CN(C)[C@H]1CC[C@@H]1c1ccc([N+](=O)[O-])cc1: 1.675
N[C@@H]1CC[C@@H](c2ccc([N+](=O)[O-])cc2)CC1: 0.253

C6H8BrF3O (±0.02 eV):

FC(F)(F)O[C@H](Br)CC1CC1: 1.134
CC(=O)[C@H](Br)CCC(F)(F)F: 0.000
C=C[C@H](Br)CCOC(F)(F)F: 0.778

C10H10F6N2O4 (±0.014 eV):

N#CN1[C@H]2[C@H](OCC(F)(F)F)O[C@@H](CO)C[C@]21OC(F)(F)F: 0.000
N#CN1[C@H]2[C@H](OCC(F)(F)F)O[C@H](CO)C[C@]21OC(F)(F)F: 0.102

C9H12N4O4 (±0.03 eV):

CC(=O)[C@]1(NO)OCCc2nc(CO)nnc21: 2.446
COC(=O)[C@H]1c2cn(/C=N\O)nc2NC[C@@H]1O: 1.418
COC(=O)c1n[nH]c(OC[C@H](C#N)CCO)n1: 0.195
O=[N+]([O-])c1nnnc2c1C[C@H](CCO)OCC2: 4.541
NCOc1nnc2c(n1)OC[C@H](C(=O)O)CC2: 0.000